Calculated isomers (isolated molecules, 298.15 K, ±1 kJ/mol)

C12H12O:

isomer: ΔH relative to the lowest isomer listed (kJ/mol)
CC#C/C=C/c1cccc(CO)c1: 0
CC#C/C=C\c1cccc(CO)c1: 1

C9H12O2S:

CC#C/C(=C/S(C)(=O)=O)C1CC1: 0
CC#C/C(=C\S(C)(=O)=O)C1CC1: 8

C9H16OS:

CC(C)[C@@H]1CCC=C1[S@](C)=O: 0
CC(C)[C@@H]1CCC=C1[S@@](C)=O: 3

C14H19NO3S:

O=C(O[C@@H]1CCN[C@H](S)C1)c1ccccc1CCO: 0
O=C(O[C@@H]1CCN[C@@H](S)C1)c1ccccc1CCO: 1

C11H16NOP:

C/N=C(/CP(C)C)Oc1ccccc1: 1
C/N=C(\CP(C)C)Oc1ccccc1: 0

C12H14O2:

C=CC/C=C/OCOc1ccccc1: 4
C=CC/C=C\OCOc1ccccc1: 0